# Computed effects of one substituent (isolated molecules)

## Length of the C-C bond

| substituent | molecule | length of the C-C bond (Å) |
| --- | --- | --- |
| hydroxymethyl | CC(=O)OC(=S)CCO | 1.491 |
| H | CC(=O)OC(C)=S | 1.494 |
| tert-butyl | CC(=O)OC(=S)CC(C)(C)C | 1.497 |
| cyclopropyl | CC(=O)OC(=S)CC1CC1 | 1.503 |
| cyanomethyl | CC(=O)OC(=S)CCC#N | 1.503 |
| mercapto | CC(=O)OC(=S)CS | 1.504 |
| propynyl | CC#CCC(=S)OC(C)=O | 1.514 |

| substituent | molecule | length of the C-C bond (Å) |
| --- | --- | --- |
| fluoro | FCCF | 1.498 |
| methoxy | COCCF | 1.500 |
| phenoxy | FCCOc1ccccc1 | 1.500 |
| nitro | O=[N+]([O-])CCF | 1.502 |
| bromo | FCCBr | 1.502 |
| amino | NCCF | 1.503 |
| acetoxy | CC(=O)OCCF | 1.503 |
| silyl | FCC[SiH3] | 1.507 |
| methylsulfonyl | CS(=O)(=O)CCF | 1.507 |
| propargyl | C#CCCCF | 1.508 |
| methyl | CCCF | 1.508 |
| acetamido | CC(=O)NCCF | 1.508 |
| isopropenyl | C=C(C)CCF | 1.508 |
| dimethylphosphino | CP(C)CCF | 1.508 |
| chloromethyl | FCCCCl | 1.508 |
| aminomethyl | NCCCF | 1.508 |
| benzyl | FCCCc1ccccc1 | 1.508 |
| methoxymethyl | COCCCF | 1.508 |
| 2-hydroxyethyl | OCCCCF | 1.508 |
| cyclopropyl | FCCC1CC1 | 1.509 |
| chloro | FCCCl | 1.509 |
| isopropyl | CC(C)CCF | 1.509 |
| 2-oxopropyl | CC(=O)CCCF | 1.509 |
| carboxymethyl | O=C(O)CCCF | 1.509 |
| methylthio | CSCCF | 1.510 |
| carbamoyl | NC(=O)CCF | 1.510 |
| dihydroxyboryl | OB(O)CCF | 1.510 |
| carboxy | O=C(O)CCF | 1.510 |
| tert-butyl | CC(C)(C)CCF | 1.510 |
| vinyl | C=CCCF | 1.513 |
| 4-aminophenyl | Nc1ccc(CCF)cc1 | 1.514 |
| 4-methylphenyl | Cc1ccc(CCF)cc1 | 1.514 |
| phenyl | FCCc1ccccc1 | 1.515 |
| 4-fluorophenyl | FCCc1ccc(F)cc1 | 1.515 |
| 4-chlorophenyl | FCCc1ccc(Cl)cc1 | 1.515 |
| 4-(trifluoromethyl)phenyl | FCCc1ccc(C(F)(F)F)cc1 | 1.516 |
| propynyl | CC#CCCF | 1.516 |
| 4-cyanophenyl | N#Cc1ccc(CCF)cc1 | 1.516 |
| 4-nitrophenyl | O=[N+]([O-])c1ccc(CCF)cc1 | 1.516 |
| ethynyl | C#CCCF | 1.517 |

## Length of the C=O bond

| substituent | molecule | length of the C=O bond (Å) |
| --- | --- | --- |
| cyano | N#CN(C(=O)O)c1ccc(Cl)cc1 | 1.198 |
| propynyl | CC#CN(C(=O)O)c1ccc(Cl)cc1 | 1.204 |
| H | O=C(O)Nc1ccc(Cl)cc1 | 1.206 |
| methyl | CN(C(=O)O)c1ccc(Cl)cc1 | 1.209 |
| ethyl | CCN(C(=O)O)c1ccc(Cl)cc1 | 1.212 |
| benzyl | O=C(O)N(Cc1ccccc1)c1ccc(Cl)cc1 | 1.212 |